A relaxed molecule, computed positions (Å). Atoms in the order of the SMILES, hydrogens last

atom x y z
C1 1.436 0.179 -1.937
O2 2.128 0.235 -0.701
C3 1.446 0.987 0.262
N4 0.223 0.337 0.697
C5 0.395 -0.966 1.319
C6 -0.969 0.833 0.266
O7 -1.089 1.881 -0.339
C8 -2.222 0.012 0.589
C9 -2.225 -1.273 -0.104
N10 -2.190 -2.285 -0.664
H11 1.227 1.184 -2.311
H12 2.080 -0.348 -2.633
H13 0.493 -0.365 -1.843
H14 2.120 1.065 1.112
H15 1.175 1.973 -0.111
H16 1.274 -0.921 1.957
H17 -0.459 -1.219 1.939
H18 0.543 -1.754 0.580
H19 -3.068 0.606 0.256
H20 -2.317 -0.161 1.661

Bonds of each atom but hydrogen, with their lengths:
C1: O2 1.418, H11 1.093, H12 1.085, H13 1.093
O2: C1 1.418, C3 1.399
C3: O2 1.399, N4 1.452, H14 1.088, H15 1.088
N4: C3 1.452, C5 1.454, C6 1.361
C5: N4 1.454, H16 1.087, H17 1.085, H18 1.090
C6: N4 1.361, O7 1.216, C8 1.532
O7: C6 1.216
C8: C6 1.532, C9 1.460, H19 1.086, H20 1.090
C9: C8 1.460, N10 1.157
N10: C9 1.157

Double bond: C6=O7
Triple bond: C9#N10

SMILES: COCN(C)C(=O)CC#N